## Conformers (computed, isolated molecules, atoms numbered as in the SMILES, hydrogens last, ±0.1 kcal/mol)

### FC(F)(F)C1=C[C@@H](CCl)C1

| conformer | shape | energy above the lowest (kcal/mol) |
| --- | --- | --- |
| 1 | F1-C2-C5-C6 -1°; C6-C7-C8-Cl9 170° | 0.00 |
| 2 | F1-C2-C5-C6 119°; C6-C7-C8-Cl9 49° | 0.67 |

### O[C@@H](/C=C\C1CC1)C1CC1

| conformer | shape | energy above the lowest (kcal/mol) |
| --- | --- | --- |
| 1 | H11-O1-C2-C3 -166°; O1-C2-C3-C4 -138°; C3-C4-C5-C6 151°; O1-C2-C8-C9 82° | 0.00 |
| 2 | H11-O1-C2-C3 40°; O1-C2-C3-C4 43°; C3-C4-C5-C6 147°; O1-C2-C8-C9 80° | 1.20 |
| 3 | H11-O1-C2-C3 51°; O1-C2-C3-C4 -128°; C3-C4-C5-C6 60°; O1-C2-C8-C9 81° | 1.82 |
| 4 | H11-O1-C2-C3 53°; O1-C2-C3-C4 -122°; C3-C4-C5-C6 144°; O1-C2-C8-C9 33° | 2.17 |
| 5 | H11-O1-C2-C3 49°; O1-C2-C3-C4 -122°; C3-C4-C5-C6 -71°; O1-C2-C8-C9 -39° | 2.26 |

### CC(C)(C)c1cccnc1CNc1cc(C(N)=O)ccn1

| conformer | shape | energy above the lowest (kcal/mol) |
| --- | --- | --- |
| 1 | C1-C2-C5-C6 -8°; N9-C10-C11-N12 -27°; C10-C11-N12-C13 176°; C11-N12-C13-C14 -170°; C14-C15-C16-N17 161° | 0.00 |
| 2 | C1-C2-C5-C6 8°; N9-C10-C11-N12 26°; C10-C11-N12-C13 -172°; C11-N12-C13-C14 168°; C14-C15-C16-N17 22° | 0.29 |
| 3 | C1-C2-C5-C6 9°; N9-C10-C11-N12 25°; C10-C11-N12-C13 -173°; C11-N12-C13-C14 168°; C14-C15-C16-N17 -23° | 0.33 |